Calculated enthalpies of isomers (gas phase, 298.15 K, machine-learned potential, ±1.8 kJ/mol):

C7H12N2O2S:

isomer                                  enthalpy above the lowest of these (kJ/mol)
O=[N+]([O-])[C@@H]1C[C@H]2CSCC[C@H]2N1  240.3
CC(=O)ONC(=S)NC1CCC1                    175.4
CS(=O)(=O)C[C@@](N)(C#N)C1CC1           142.5
CC(C)c1cc(S(C)(=O)=O)n[nH]1             84.6
CC(C)c1n[nH]cc1S(C)(=O)=O               72.4
CC(=O)NN1CC[C@@H](S)CC1=O               2.4
N#C[C@@H]1CCCC[C@@H]1S(N)(=O)=O         0.0

C14H14F5N3O2:

isomer                                               enthalpy above the lowest of these (kJ/mol)
O=C[C@@]1(/N=C\c2ccnc(OC(F)(F)F)n2)CCCC[C@H]1C(F)F   34.7
O=C[C@@]1(/N=C\c2ccnc(OC(F)(F)F)n2)CCCC[C@@H]1C(F)F  24.8
O=C[C@@]1(/N=C/c2ccnc(OC(F)(F)F)n2)CCCC[C@H]1C(F)F   5.4
O=C[C@@]1(/N=C/c2ccnc(OC(F)(F)F)n2)CCCC[C@@H]1C(F)F  0.0